**Electron affinities of radicals (computed, gas phase, 298.15 K, from a machine-learned potential, ±0.5 kcal/mol)**

{"radical": "CSC[CH]C=O", "anion": "CSC[CH-]C=O", "electron_affinity_kcal_per_mol": 49.9}
{"radical": "C1Cc2nsnc2C[N]1", "anion": "C1Cc2nsnc2C[N-]1", "electron_affinity_kcal_per_mol": 33.8}
{"radical": "Cn1ncc([NH])n1", "anion": "Cn1ncc([NH-])n1", "electron_affinity_kcal_per_mol": 36.6}
{"radical": "C=CC([CH]C(N)=O)CN", "anion": "C=CC([CH-]C(N)=O)CN", "electron_affinity_kcal_per_mol": 42.2}
{"radical": "C=CC(CN)CC([NH])=O", "anion": "C=CC(CN)CC([NH-])=O", "electron_affinity_kcal_per_mol": 71.5}
{"radical": "CCCC=N[CH]C(N)=O", "anion": "CCCC=N[CH-]C(N)=O", "electron_affinity_kcal_per_mol": 37.6}
{"radical": "CCCC=NCC([NH])=O", "anion": "CCCC=NCC([NH-])=O", "electron_affinity_kcal_per_mol": 68.8}
{"radical": "N#C[CH]C(N)CCO", "anion": "N#C[CH-]C(N)CCO", "electron_affinity_kcal_per_mol": 44.1}
{"radical": "N#CCC([NH])CCO", "anion": "N#CCC([NH-])CCO", "electron_affinity_kcal_per_mol": 47.5}
{"radical": "N#CCC(N)CC[O]", "anion": "N#CCC(N)CC[O-]", "electron_affinity_kcal_per_mol": 59.6}
{"radical": "[S]c1nnco1", "anion": "[S-]c1nnco1", "electron_affinity_kcal_per_mol": 73.2}